Effects of one substituent (calculated, gas phase, 298.15 K, machine-learned potential, ±0.5 kcal/mol):

Bond dissociation enthalpy

substituent      molecule           product                      bond dissociation enthalpy (kcal/mol)
methoxycarbonyl  COC(=O)CNC(=O)NCN  [CH2]C(=O)OC + [NH]C(=O)NCN  87.3
hydroxymethyl    NCNC(=O)NCCO       [NH]C(=O)NCN + [CH2]CO       93.2
acetoxy          CC(=O)OCNC(=O)NCN  [CH2]OC(C)=O + [NH]C(=O)NCN  92.9
ethynyl          C#CCNC(=O)NCN      C#C[CH2] + [NH]C(=O)NCN      77.2
isopropyl        CC(C)CNC(=O)NCN    [CH2]C(C)C + [NH]C(=O)NCN    90.7

substituent      molecule                 product                          bond dissociation enthalpy (kcal/mol)
fluoro           COC(=O)c1ccccc1F         COC(=O)c1ccc[c]c1F + [H]         115.4
dimethylamino    COC(=O)c1ccccc1N(C)C     COC(=O)c1ccc[c]c1N(C)C + [H]     111.9
trifluoromethyl  COC(=O)c1ccccc1C(F)(F)F  COC(=O)c1ccc[c]c1C(F)(F)F + [H]  113.9
carbamoyl        COC(=O)c1ccccc1C(N)=O    COC(=O)c1ccc[c]c1C(N)=O + [H]    112.7
methoxy          COC(=O)c1ccccc1OC        COC(=O)c1ccc[c]c1OC + [H]        112.2

Oxidation of the C(=O)-H group with hydrogen peroxide with OO

substituent    molecule                     product                             reaction enthalpy (kcal/mol)
cyclobutyl     COc1ccc(C(CC=O)CC2CCC2)cc1   COc1ccc(C(CC(=O)O)CC2CCC2)cc1 + O   -88.3
2-thienyl      COc1ccc(C(CC=O)Cc2cccs2)cc1  COc1ccc(C(CC(=O)O)Cc2cccs2)cc1 + O  -89.0
methoxymethyl  COCCC(CC=O)c1ccc(OC)cc1      COCCC(CC(=O)O)c1ccc(OC)cc1 + O      -89.1
hydroxy        COc1ccc(C(CO)CC=O)cc1        COc1ccc(C(CO)CC(=O)O)cc1 + O        -88.9
mercapto       COc1ccc(C(CS)CC=O)cc1        COc1ccc(C(CS)CC(=O)O)cc1 + O        -88.9